Reaction energies, computed (isolated molecules, 298.15 K, from a machine-learned potential, ±2 kJ/mol):

reaction                                                                           reaction enthalpy (kJ/mol)
CC(=O)CC(O)C=CF + chlorine (ClCl) -> CC(=O)C(Cl)C(O)C=CF + hydrogen chloride (Cl)  -111.6
CC(=O)CC(O)C=CF + methane (C) -> acetaldehyde (CC=O) + CCC(O)C=CF                  47.0
CC(O)C=CC#N + hydrogen ([H][H]) -> CC(O)CCC#N                                      -126.6
CC(O)C=CC#N + chlorine (ClCl) -> CC(O)(Cl)C=CC#N + hydrogen chloride (Cl)          -138.5
CC(O)C=CC=O -> C=CC=CC=O + water (O)                                               30.7
CC(O)C=CC=O + bromine (BrBr) -> CC(O)C(Br)C(Br)C=O                                 -103.9
CC=CC(O)Cl + chlorine (ClCl) -> CC=CC(O)(Cl)Cl + hydrogen chloride (Cl)            -121.8
CC=CC(O)Cl + hydrogen bromide (Br) -> CC(Br)CC(O)Cl                                -80.3